# Bond lengths and angles of N[C@@H](CCO)CC(F)(F)F (computed, isolated molecules, atoms numbered as in the SMILES, hydrogens last)

bond	length (Å)
N1-C2	1.468
C2-C3	1.525
C3-C4	1.522
C4-O5	1.413
C2-C6	1.533
C6-C7	1.507
C7-F8	1.340
C7-F9	1.339
C7-F10	1.340

angle	value (degrees)
N1-C2-C3	109.2
N1-C2-C6	110.9
C3-C2-C6	113.4
C2-C3-C4	113.3
C3-C4-O5	113.6
C2-C6-C7	115.9
C6-C7-F8	111.8
C6-C7-F9	113.1
C6-C7-F10	110.8
F8-C7-F9	107.0
F8-C7-F10	107.1
F9-C7-F10	106.7